## Electron affinities of radicals, computed (isolated molecules, 298.15 K, ±0.03 eV)

radical                             anion                                electron affinity (eV)
CNC(B(O)O)c1c(F)cccc1C(O)NC#C[NH]   CNC(B(O)O)c1c(F)cccc1C(O)NC#C[NH-]   1.743
CCC[N]c1cccc(SC)c1                  CCC[N-]c1cccc(SC)c1                  1.877
CNC(B(O)O)c1c(F)cccc1C(O)[N]C#CN    CNC(B(O)O)c1c(F)cccc1C(O)[N-]C#CN    1.931
[CH2]C(=O)OC1CN(C(=O)O)CCO1         [CH2-]C(=O)OC1CN(C(=O)O)CCO1         2.107
C[Si](C)(C)C(C[O])CCc1ccccc1        C[Si](C)(C)C(C[O-])CCc1ccccc1        2.244
[O]C(C=CC1CC1)C1CO1                 [O-]C(C=CC1CC1)C1CO1                 2.381
CS(=O)(=O)c1cccc(C=C[CH]C(=O)O)c1   CS(=O)(=O)c1cccc(C=C[CH-]C(=O)O)c1   2.421
[CH2]S(=O)(=O)c1cccc(C=CCC(=O)O)c1  [CH2-]S(=O)(=O)c1cccc(C=CCC(=O)O)c1  2.441
[O]CNC(=O)OCC(F)(F)F                O=C(NC[O-])OCC(F)(F)F                2.726
Cc1ccc([N]C(=O)Nc2ccncc2)cc1        Cc1ccc([N-]C(=O)Nc2ccncc2)cc1        2.980
Cc1ccc(NC(=O)[N]c2ccncc2)cc1        Cc1ccc(NC(=O)[N-]c2ccncc2)cc1        3.272
O=C([N]CO)OCC(F)(F)F                O=C([N-]CO)OCC(F)(F)F                3.410
CNC(B([O])O)c1c(F)cccc1C(O)NC#CN    CNC(B([O-])O)c1c(F)cccc1C(O)NC#CN    3.647
CC(=O)OC1CN(C([O])=O)CCO1           CC(=O)OC1CN(C(=O)[O-])CCO1           3.735
CS(=O)(=O)c1cccc(C=CCC([O])=O)c1    CS(=O)(=O)c1cccc(C=CCC(=O)[O-])c1    4.077